Vibrations (computed, isolated molecules, harmonic)

C[Si](C)(C)[C@@H]1CSCO[C@@H](C(=O)Oc2cc3ccnnc3nn2)C1, C15H20N4O3SSi:

Vibrational wavenumbers, cm⁻¹: 15, 25, 32, 44, 69, 70, 85, 112, 118, 146, 152, 157, 162, 166, 177, 180, 197, 209, 222, 240, 280, 284, 306, 311, 326, 337, 378, 414, 418, 444, 468, 472, 532, 548, 563, 577, 622, 641, 655, 682, 692, 699, 704, 712, 721, 747, 766, 775, 778, 798, 817, 824, 830, 848, 851, 866, 871, 882, 909, 921, 938, 947, 974, 995, 997, 1013, 1021, 1040, 1070, 1109, 1140, 1144, 1176, 1184, 1202, 1218, 1278, 1278, 1286, 1290, 1292, 1296, 1299, 1304, 1326, 1344, 1349, 1359, 1370, 1394, 1400, 1402, 1455, 1460, 1461, 1466, 1471, 1475, 1478, 1479, 1486, 1512, 1545, 1635, 1649, 1841, 3006, 3026, 3026, 3027, 3038, 3043, 3059, 3076, 3096, 3097, 3106, 3107, 3109, 3110, 3113, 3121, 3147, 3196, 3209, 3219
Zero-point energy: 9.276 eV
Entropy at 298.15 K (vibrations below 60 cm^-1 counted as 60): 686.9 J/(mol K)
Rotational constants (GHz): 0.372, 0.116, 0.100

C[Si](C)(C)[C@@H]1CSCO[C@H](C(=O)Oc2cc3ccnnc3nn2)C1, C15H20N4O3SSi:

Vibrational wavenumbers, cm⁻¹: 14, 17, 27, 32, 45, 70, 76, 99, 124, 137, 146, 155, 162, 166, 169, 174, 196, 201, 210, 228, 246, 270, 296, 315, 318, 347, 371, 413, 428, 444, 466, 474, 513, 548, 572, 583, 621, 640, 680, 688, 694, 698, 704, 717, 724, 746, 765, 773, 779, 799, 808, 829, 832, 842, 854, 864, 867, 887, 905, 935, 941, 962, 973, 996, 999, 1016, 1021, 1063, 1069, 1101, 1139, 1148, 1177, 1188, 1201, 1211, 1279, 1282, 1283, 1292, 1293, 1297, 1300, 1309, 1336, 1339, 1342, 1347, 1372, 1388, 1400, 1409, 1458, 1460, 1460, 1468, 1472, 1474, 1477, 1478, 1504, 1509, 1545, 1635, 1640, 1832, 3012, 3026, 3026, 3027, 3031, 3036, 3067, 3072, 3083, 3091, 3107, 3108, 3109, 3109, 3112, 3112, 3136, 3196, 3219, 3223
Zero-point energy: 9.267 eV
Entropy at 298.15 K (vibrations below 60 cm^-1 counted as 60): 695.4 J/(mol K)
Rotational constants (GHz): 0.409, 0.088, 0.076

CC(C)(C[N+](=O)[O-])[C@@]12CNCC[C@@]1(S)[C@@](N)(C(=O)O)CS2, C12H21N3O4S2:

Vibrational wavenumbers, cm⁻¹: 64, 77, 86, 100, 116, 141, 168, 173, 184, 211, 216, 236, 260, 262, 279, 293, 303, 320, 328, 348, 359, 367, 369, 387, 399, 418, 421, 426, 440, 468, 485, 513, 529, 544, 562, 592, 600, 652, 660, 689, 750, 757, 780, 798, 810, 821, 852, 868, 882, 889, 902, 932, 940, 946, 971, 976, 986, 1006, 1033, 1051, 1061, 1083, 1109, 1128, 1133, 1159, 1173, 1177, 1186, 1203, 1224, 1234, 1234, 1261, 1276, 1279, 1306, 1327, 1345, 1348, 1361, 1401, 1410, 1416, 1426, 1429, 1486, 1488, 1494, 1501, 1508, 1514, 1516, 1529, 1544, 1551, 1605, 1644, 1792, 2677, 3009, 3035, 3054, 3064, 3070, 3074, 3086, 3117, 3133, 3141, 3144, 3147, 3149, 3193, 3200, 3261, 3486, 3544, 3572, 3732
Zero-point energy: 9.407 eV
Entropy at 298.15 K (vibrations below 60 cm^-1 counted as 60): 592.5 J/(mol K)
Rotational constants (GHz): 0.392, 0.279, 0.231

CC(C)(C[N+](=O)[O-])[C@@]12CNCC[C@@]1(S)[C@](N)(C(=O)O)CS2, C12H21N3O4S2:

Vibrational wavenumbers, cm⁻¹: 41, 50, 73, 95, 109, 145, 154, 174, 186, 203, 217, 218, 241, 278, 283, 289, 308, 324, 326, 345, 350, 360, 380, 383, 392, 407, 415, 422, 436, 471, 488, 493, 524, 540, 560, 605, 619, 637, 666, 691, 756, 767, 778, 791, 814, 836, 856, 866, 883, 889, 902, 929, 937, 943, 960, 976, 992, 1008, 1030, 1052, 1060, 1084, 1108, 1122, 1138, 1163, 1172, 1190, 1198, 1200, 1231, 1237, 1240, 1264, 1291, 1296, 1310, 1326, 1349, 1356, 1365, 1375, 1395, 1408, 1419, 1428, 1462, 1484, 1492, 1498, 1506, 1513, 1515, 1529, 1541, 1551, 1604, 1657, 1790, 2683, 2998, 3036, 3051, 3058, 3076, 3077, 3093, 3121, 3129, 3138, 3143, 3152, 3153, 3161, 3179, 3272, 3485, 3540, 3571, 3759
Zero-point energy: 9.398 eV
Entropy at 298.15 K (vibrations below 60 cm^-1 counted as 60): 600.0 J/(mol K)
Rotational constants (GHz): 0.403, 0.247, 0.205

OCCc1csnn1, C4H6N2OS:

Vibrational wavenumbers, cm⁻¹: 36, 155, 162, 284, 322, 466, 520, 560, 571, 639, 705, 789, 805, 873, 903, 940, 1002, 1077, 1104, 1141, 1219, 1227, 1276, 1354, 1363, 1399, 1457, 1473, 1516, 1538, 3006, 3048, 3099, 3102, 3260, 3748
Zero-point energy: 2.860 eV
Entropy at 298.15 K (vibrations below 60 cm^-1 counted as 60): 359.6 J/(mol K)
Rotational constants (GHz): 4.812, 1.065, 0.901